## Calculated conformers (gas phase, atoms numbered as in the SMILES, hydrogens last, from a machine-learned potential, ±0.1 kcal/mol)

### OCCc1cccc(/C=C/c2cccs2)c1

conformer: shape | energy above the lowest (kcal/mol)
- 1: H17-O1-C2-C3 -59°; O1-C2-C3-C4 62°; C2-C3-C4-C5 86°; C7-C8-C9-C10 -166°; C9-C10-C11-C12 -176° | 0.00
- 2: H17-O1-C2-C3 -58°; O1-C2-C3-C4 62°; C2-C3-C4-C5 84°; C7-C8-C9-C10 -9°; C9-C10-C11-C12 179° | 0.14
- 3: H17-O1-C2-C3 180°; O1-C2-C3-C4 -179°; C2-C3-C4-C5 -91°; C7-C8-C9-C10 12°; C9-C10-C11-C12 -175° | 1.34
- 4: H17-O1-C2-C3 60°; O1-C2-C3-C4 -62°; C2-C3-C4-C5 91°; C7-C8-C9-C10 163°; C9-C10-C11-C12 -17° | 1.39
- 5: H17-O1-C2-C3 171°; O1-C2-C3-C4 -68°; C2-C3-C4-C5 86°; C7-C8-C9-C10 -9°; C9-C10-C11-C12 178° | 1.68

### Nc1cncc(S(=O)(=O)N[C@@H](O)[C@@H]2CC[C@@H]3CCSC[C@@H]3C2)n1

- 1: H24-N1-C2-C3 23°; C5-C6-S7-O8 -19°; C6-S7-N10-C11 -79°; S7-N10-C11-O12 91°; N10-C11-O12-H30 -57°; hydrogen bond O12-H···N23 1.93 Å | 0.00
- 2: H24-N1-C2-C3 -163°; C5-C6-S7-O8 -6°; C6-S7-N10-C11 71°; S7-N10-C11-O12 98°; N10-C11-O12-H30 -57° | 2.22
- 3: H24-N1-C2-C3 24°; C5-C6-S7-O8 7°; C6-S7-N10-C11 96°; S7-N10-C11-O12 70°; N10-C11-O12-H30 -64°; hydrogen bond O12-H···O9 2.16 Å | 2.40
- 4: H24-N1-C2-C3 -164°; C5-C6-S7-O8 -22°; C6-S7-N10-C11 -78°; S7-N10-C11-O12 93°; N10-C11-O12-H30 -57°; hydrogen bond O12-H···N23 1.96 Å | 2.58
- 5: H24-N1-C2-C3 167°; C5-C6-S7-O8 -6°; C6-S7-N10-C11 92°; S7-N10-C11-O12 75°; N10-C11-O12-H30 -61°; hydrogen bond O12-H···O8 2.23 Å | 4.20

### Nc1cncc(S(=O)(=O)N[C@@H](O)[C@@H]2CC[C@H]3CCSC[C@@H]3C2)n1

- 1: H24-N1-C2-C3 -163°; C5-C6-S7-O8 111°; C6-S7-N10-C11 -77°; S7-N10-C11-O12 91°; N10-C11-O12-H30 -58°; C11 on C13 equatorial; C17 on C16 equatorial; C20 on C21 equatorial; C15 on C16 equatorial; C22 on C21 equatorial; hydrogen bond O12-H···N23 1.95 Å | 0.00
- 2: H24-N1-C2-C3 22°; C5-C6-S7-O8 112°; C6-S7-N10-C11 -79°; S7-N10-C11-O12 89°; N10-C11-O12-H30 -56°; C11 on C13 equatorial; C17 on C16 equatorial; C20 on C21 equatorial; C15 on C16 equatorial; C22 on C21 equatorial; hydrogen bond O12-H···N23 1.92 Å | 0.14
- 3: H24-N1-C2-C3 168°; C5-C6-S7-O8 -19°; C6-S7-N10-C11 -78°; S7-N10-C11-O12 91°; N10-C11-O12-H30 -58°; hydrogen bond O12-H···N23 1.94 Å | 6.24
- 4: H24-N1-C2-C3 -21°; C5-C6-S7-O8 113°; C6-S7-N10-C11 -78°; S7-N10-C11-O12 92°; N10-C11-O12-H30 -58°; hydrogen bond O12-H···N23 1.97 Å | 6.28
- 5: H24-N1-C2-C3 -161°; C5-C6-S7-O8 -118°; C6-S7-N10-C11 98°; S7-N10-C11-O12 86°; N10-C11-O12-H30 -68° | 6.62